Electron affinities of radicals (computed, isolated molecules, 298.15 K, machine-learned potential, ±1.9 kJ/mol)

{"radical": "[O]Nc1ncccn1", "anion": "[O-]Nc1ncccn1", "electron_affinity_kj_per_mol": 140}
{"radical": "O[N]c1ncccn1", "anion": "O[N-]c1ncccn1", "electron_affinity_kj_per_mol": 201}
{"radical": "N#Cc1ccncc1[S]", "anion": "N#Cc1ccncc1[S-]", "electron_affinity_kj_per_mol": 309}
{"radical": "O=C[CH]Cc1ccco1", "anion": "O=C[CH-]Cc1ccco1", "electron_affinity_kj_per_mol": 190}
{"radical": "CC1(C=N[O])CCOC1", "anion": "CC1(C=N[O-])CCOC1", "electron_affinity_kj_per_mol": 168}
{"radical": "[NH]c1cocc1N", "anion": "[NH-]c1cocc1N", "electron_affinity_kj_per_mol": 118}
{"radical": "O=C1OC(F)C[C]1O", "anion": "O=C1OC(F)C[C-]1O", "electron_affinity_kj_per_mol": 153}
{"radical": "[O]C1CC(F)OC1=O", "anion": "O=C1OC(F)CC1[O-]", "electron_affinity_kj_per_mol": 280}
{"radical": "[NH]COCC1CC1", "anion": "[NH-]COCC1CC1", "electron_affinity_kj_per_mol": 132}